Conformers, calculated (isolated molecules, atoms numbered as in the SMILES, hydrogens last, from a machine-learned potential, ±0.1 kcal/mol):

**C1NCc2nn[nH]c2O1**

conformer: shape; ΔE (kcal/mol)
1: differs in other angles; 0.00
2: differs in other angles; 4.22

15
C1NCc2nn[nH]c2O1 conformer 1, 0.00 kcal/mol
C 1.277 -0.920 -0.718
N 1.714 0.230 -0.010
C 0.841 0.602 1.115
C -0.573 0.455 0.665
N -1.738 0.908 1.204
N -2.727 0.577 0.426
N -2.203 -0.104 -0.628
C -0.868 -0.192 -0.503
O -0.041 -0.791 -1.365
H 1.198 -1.760 -0.029
H 1.949 -1.150 -1.537
H 1.836 1.010 -0.640
H 1.067 -0.040 1.967
H 1.069 1.625 1.408
H -2.802 -0.450 -1.354

15
C1NCc2nn[nH]c2O1 conformer 2, 4.22 kcal/mol
C -1.547 0.504 -0.391
N -0.842 1.266 0.603
C 0.064 0.446 1.417
C 0.837 -0.338 0.414
N 2.007 -1.020 0.533
N 2.350 -1.489 -0.631
N 1.390 -1.113 -1.518
C 0.444 -0.395 -0.893
O -0.654 0.123 -1.459
H -1.972 -0.431 -0.005
H -2.318 1.113 -0.849
H -1.483 1.809 1.160
H -0.464 -0.211 2.118
H 0.718 1.102 1.987
H 1.469 -1.366 -2.485

**C1NCc2nnoc2N1**

1: differs in other angles; 0.00
2: differs in other angles; 3.31

15
C1NCc2nnoc2N1 conformer 1, 0.00 kcal/mol
C 1.088 -0.601 -0.975
N 1.578 0.196 0.120
C 0.628 1.226 0.567
C -0.744 0.636 0.593
N -1.906 1.077 1.155
N -2.853 0.292 0.992
O -2.292 -0.894 0.194
C -1.035 -0.571 0.021
N -0.125 -1.366 -0.610
H 1.851 -1.315 -1.274
H 0.877 0.071 -1.811
H 1.807 -0.411 0.896
H 0.688 2.079 -0.111
H 0.938 1.572 1.551
H -0.498 -1.991 -1.308

15
C1NCc2nnoc2N1 conformer 2, 3.31 kcal/mol
C 1.208 -0.646 0.695
N 1.358 0.644 0.048
C 0.465 0.821 -1.105
C -0.886 0.442 -0.608
N -2.124 0.708 -1.106
N -3.037 0.258 -0.391
O -2.357 -0.425 0.793
C -1.081 -0.247 0.555
N -0.085 -0.668 1.386
H 1.995 -0.759 1.435
H 1.260 -1.482 -0.020
H 2.321 0.776 -0.224
H 0.492 1.868 -1.405
H 0.755 0.210 -1.969
H -0.286 -1.500 1.916